Tautomers, calculated (isolated molecules, 298.15 K, machine-learned potential, ±0.5 kcal/mol)

| tautomer A | tautomer B | ΔH (A to B) (kcal/mol) | ΔG (A to B) (kcal/mol) | B at equilibrium (%) |
| --- | --- | --- | --- | --- |
| CSCOC(=S)Cc1ccc(F)cc1 | CSCOC(S)=Cc1ccc(F)cc1 | 10.8 | 10.5 | <1 |
| CSCOC(C)=S | C=C(S)OCSC | 14.5 | 14.7 | <1 |
| C[Si](C)(C)CC(=S)OCB(O)O | C[Si](C)(C)C=C(S)OCB(O)O | 14.2 | 13.5 | <1 |
| C[Si](C)(C)CC(=S)OCN | C[Si](C)(C)C=C(S)OCN | 16.6 | 15.8 | <1 |